## Geometry and vibrations of c1cc2c(nn1)CCCO2, C7H8N2O (calculated, isolated molecules, Å, at the energy minimum)

18
c1cc2c(nn1)CCCO2 C7H8N2O
H -2.7050 1.2240 -0.6881
H 3.3170 -2.0370 0.8753
C 0.8738 0.0000 -0.1841
H -1.7574 0.4513 1.4138
H -1.7674 0.0573 -1.6164
H 2.9628 -0.0822 -0.6694
H -0.5861 2.3352 0.0301
N 0.1401 -1.6626 1.3728
C -1.5446 -0.1464 0.5248
C -0.6283 1.6934 -0.8542
H -0.7284 2.3184 -1.7367
H -2.2043 -1.0111 0.5570
N 1.3706 -2.1529 1.4735
C 2.1519 -0.5131 -0.1012
C -0.1226 -0.6232 0.5829
O 0.6430 1.0479 -1.0034
C 2.3400 -1.5910 0.7520
C -1.7551 0.6919 -0.7289

Vibrational wavenumbers, cm⁻¹: 100, 146, 286, 307, 378, 421, 458, 484, 574, 596, 630, 746, 763, 861, 864, 887, 898, 956, 984, 1033, 1055, 1095, 1108, 1135, 1191, 1217, 1234, 1248, 1307, 1316, 1348, 1384, 1414, 1422, 1476, 1489, 1495, 1520, 1600, 1631, 3031, 3044, 3054, 3106, 3115, 3134, 3194, 3217
Zero-point energy: 91.4 kcal/mol
Entropy at 298.15 K (vibrations below 60 cm^-1 counted as 60): 357.6 J/(mol K)
Rotational constants (GHz): 2.947, 1.226, 0.893